# Heats of reaction, computed (gas phase, 298.15 K, from a machine-learned potential, ±0.7 kcal/mol)

{"reaction": "CC(=O)Oc1cnc(C)nc1 + O → CC(=O)O + Cc1ncc(O)cn1", "heat_of_reaction_kcal_per_mol": -1.9, "delta_g_kcal_per_mol": -3.1, "log10_k": 2.3}
{"reaction": "CC(=O)Oc1cnc(C)nc1 + ClCl → CC(=O)Oc1cnc(C)nc1Cl + Cl", "heat_of_reaction_kcal_per_mol": -30.5, "delta_g_kcal_per_mol": -29.8, "log10_k": 21.9}
{"reaction": "CC(=O)Oc1cnc(C)nc1 + C → CC + Cc1ncc(OC=O)cn1", "heat_of_reaction_kcal_per_mol": 10.6, "delta_g_kcal_per_mol": 10.3, "log10_k": -7.6}
{"reaction": "CC(=O)Oc1cnc(C)nc1 + ClCl → CC(=O)Oc1cnc(CCl)nc1 + Cl", "heat_of_reaction_kcal_per_mol": -25.3, "delta_g_kcal_per_mol": -24.2, "log10_k": 17.7}